## Bond dissociation enthalpy by substituent (computed, gas phase, 298.15 K, ±2 kJ/mol)

| substituent | molecule | product | bond dissociation enthalpy (kJ/mol) |
| --- | --- | --- | --- |
| allyl | C=CCc1ccc(P(C)C)o1 | C=CCc1[c]cc(P(C)C)o1 + [H] | 500.8 |
| 4-methylphenyl | Cc1ccc(-c2ccc(P(C)C)o2)cc1 | Cc1ccc(-c2[c]cc(P(C)C)o2)cc1 + [H] | 499.6 |
| cyanomethyl | CP(C)c1ccc(CC#N)o1 | CP(C)c1c[c]c(CC#N)o1 + [H] | 504.4 |
| trimethylsilyl | CP(C)c1ccc([Si](C)(C)C)o1 | CP(C)c1c[c]c([Si](C)(C)C)o1 + [H] | 497.4 |
| methyl | Cc1ccc(P(C)C)o1 | Cc1[c]cc(P(C)C)o1 + [H] | 500.7 |
| H | CP(C)c1ccco1 | CP(C)c1c[c]co1 + [H] | 501.2 |
| chloromethyl | CP(C)c1ccc(CCl)o1 | CP(C)c1c[c]c(CCl)o1 + [H] | 501.8 |

| substituent | molecule | product | bond dissociation enthalpy (kJ/mol) |
| --- | --- | --- | --- |
| bromo | FCCCBr | [CH2]CF + [CH2]Br | 380.2 |
| methylthio | CSCCCF | [CH2]SC + [CH2]CF | 346.2 |
| cyano | N#CCCCF | [CH2]C#N + [CH2]CF | 352.5 |
| amino | NCCCF | [CH2]N + [CH2]CF | 349.1 |
| vinyl | C=CCCCF | [CH2]C=C + [CH2]CF | 317.4 |
| diazomethyl | [N-]=[N+]=CCCCF | [CH2]C=[N+]=[N-] + [CH2]CF | 302.1 |
| hydroxy | OCCCF | [CH2]O + [CH2]CF | 367.9 |
| H | CCCF | [CH3] + [CH2]CF | 379.6 |
| nitroamino | O=[N+]([O-])NCCCF | [CH2]N[N+](=O)[O-] + [CH2]CF | 356.8 |
| chloro | FCCCCl | [CH2]CF + [CH2]Cl | 375.5 |
| peroxycarboxy | O=C(CCCF)OO | [CH2]C(=O)OO + [CH2]CF | 365.6 |
| hydroxymethyl | OCCCCF | [CH2]CO + [CH2]CF | 379.5 |
| cyclopropyl | FCCCC1CC1 | [CH2]CF + [CH2]C1CC1 | 366.1 |
| aminomethyl | NCCCCF | [CH2]CN + [CH2]CF | 377.5 |
| methyl | CCCCF | [CH2]C + [CH2]CF | 375.2 |
| carbamoyl | NC(=O)CCCF | [CH2]C(N)=O + [CH2]CF | 369.4 |
| fluoromethyl | FCCCCF | [CH2]CF + [CH2]CF | 383.1 |
| phenyl | FCCCc1ccccc1 | [CH2]CF + [CH2]c1ccccc1 | 329.8 |
| acetoxy | CC(=O)OCCCF | [CH2]OC(C)=O + [CH2]CF | 378.9 |
| 2-oxopropyl | CC(=O)CCCCF | [CH2]CC(C)=O + [CH2]CF | 379.0 |
| mercapto | FCCCS | [CH2]CF + [CH2]S | 353.2 |
| methylsulfonyl | CS(=O)(=O)CCCF | [CH2]S(C)(=O)=O + [CH2]CF | 391.3 |
| methoxycarbonyl | COC(=O)CCCF | [CH2]C(=O)OC + [CH2]CF | 366.7 |
| isopropyl | CC(C)CCCF | [CH2]C(C)C + [CH2]CF | 375.8 |
| benzyl | FCCCCc1ccccc1 | [CH2]CF + [CH2]Cc1ccccc1 | 380.4 |
| carboxy | O=C(O)CCCF | [CH2]C(=O)O + [CH2]CF | 366.6 |
| chloromethyl | FCCCCCl | [CH2]CF + [CH2]CCl | 378.3 |
| nitro | O=[N+]([O-])CCCF | [CH2][N+](=O)[O-] + [CH2]CF | 382.1 |
| ethynyl | C#CCCCF | C#C[CH2] + [CH2]CF | 334.1 |
| trifluoromethyl | FCCCC(F)(F)F | [CH2]CF + [CH2]C(F)(F)F | 392.6 |
| acetamido | CC(=O)NCCCF | [CH2]NC(C)=O + [CH2]CF | 355.6 |
| tert-butyl | CC(C)(C)CCCF | [CH2]C(C)(C)C + [CH2]CF | 376.2 |
| methoxy | COCCCF | [CH2]OC + [CH2]CF | 368.5 |
| ethyl | CCCCCF | [CH2]CC + [CH2]CF | 376.7 |
| cyanomethyl | N#CCCCCF | [CH2]CC#N + [CH2]CF | 384.3 |
| cyclobutyl | FCCCC1CCC1 | [CH2]CF + [CH2]C1CCC1 | 373.9 |
| phosphonooxy | O=P(O)(O)OCCCF | [CH2]OP(=O)(O)O + [CH2]CF | 388.8 |
| dimethylamino | CN(C)CCCF | [CH2]N(C)C + [CH2]CF | 343.8 |
| fluoro | FCCCF | [CH2]F + [CH2]CF | 389.3 |
| formyl | O=CCCCF | [CH2]C=O + [CH2]CF | 352.7 |

| substituent | molecule | product | bond dissociation enthalpy (kJ/mol) |
| --- | --- | --- | --- |
| hydroxy | C=Cc1cccc(S(=O)(=O)NCO)c1 | C=Cc1c[c]ccc1 + O=[S](=O)NCO | 364.2 |
| methyl | C=Cc1cccc(S(=O)(=O)NCC)c1 | C=Cc1c[c]ccc1 + CCN[S](=O)=O | 355.3 |
| fluoro | C=Cc1cccc(S(=O)(=O)NCF)c1 | C=Cc1c[c]ccc1 + O=[S](=O)NCF | 359.4 |
| dimethylamino | C=Cc1cccc(S(=O)(=O)NCN(C)C)c1 | C=Cc1c[c]ccc1 + CN(C)CN[S](=O)=O | 355.6 |
| nitro | C=Cc1cccc(S(=O)(=O)NC[N+](=O)[O-])c1 | C=Cc1c[c]ccc1 + O=[N+]([O-])CN[S](=O)=O | 366.0 |
| acetoxy | C=Cc1cccc(S(=O)(=O)NCOC(C)=O)c1 | C=Cc1c[c]ccc1 + CC(=O)OCN[S](=O)=O | 364.8 |
| trifluoromethyl | C=Cc1cccc(S(=O)(=O)NCC(F)(F)F)c1 | C=Cc1c[c]ccc1 + O=[S](=O)NCC(F)(F)F | 356.4 |
| methylsulfonyl | C=Cc1cccc(S(=O)(=O)NCS(C)(=O)=O)c1 | C=Cc1c[c]ccc1 + CS(=O)(=O)CN[S](=O)=O | 363.4 |
| methoxy | C=Cc1cccc(S(=O)(=O)NCOC)c1 | C=Cc1c[c]ccc1 + COCN[S](=O)=O | 355.1 |
| aminomethyl | C=Cc1cccc(S(=O)(=O)NCCN)c1 | C=Cc1c[c]ccc1 + NCCN[S](=O)=O | 355.5 |
| cyano | C=Cc1cccc(S(=O)(=O)NCC#N)c1 | C=Cc1c[c]ccc1 + N#CCN[S](=O)=O | 363.1 |
| ethyl | C=Cc1cccc(S(=O)(=O)NCCC)c1 | C=Cc1c[c]ccc1 + CCCN[S](=O)=O | 356.2 |
| cyclopropyl | C=Cc1cccc(S(=O)(=O)NCC2CC2)c1 | C=Cc1c[c]ccc1 + O=[S](=O)NCC1CC1 | 356.4 |
| ethynyl | C#CCNS(=O)(=O)c1cccc(C=C)c1 | C#CCN[S](=O)=O + C=Cc1c[c]ccc1 | 357.4 |
| hydroxymethyl | C=Cc1cccc(S(=O)(=O)NCCO)c1 | C=Cc1c[c]ccc1 + O=[S](=O)NCCO | 357.1 |
| tert-butyl | C=Cc1cccc(S(=O)(=O)NCC(C)(C)C)c1 | C=Cc1c[c]ccc1 + CC(C)(C)CN[S](=O)=O | 356.8 |
| vinyl | C=CCNS(=O)(=O)c1cccc(C=C)c1 | C=CCN[S](=O)=O + C=Cc1c[c]ccc1 | 357.2 |
| H | C=Cc1cccc(S(=O)(=O)NC)c1 | C=Cc1c[c]ccc1 + CN[S](=O)=O | 356.3 |
| acetamido | C=Cc1cccc(S(=O)(=O)NCNC(C)=O)c1 | C=Cc1c[c]ccc1 + CC(=O)NCN[S](=O)=O | 362.8 |
| carbamoyl | C=Cc1cccc(S(=O)(=O)NCC(N)=O)c1 | C=Cc1c[c]ccc1 + NC(=O)CN[S](=O)=O | 359.3 |
| isopropyl | C=Cc1cccc(S(=O)(=O)NCC(C)C)c1 | C=Cc1c[c]ccc1 + CC(C)CN[S](=O)=O | 354.9 |
| formyl | C=Cc1cccc(S(=O)(=O)NCC=O)c1 | C=Cc1c[c]ccc1 + O=CCN[S](=O)=O | 358.6 |
| amino | C=Cc1cccc(S(=O)(=O)NCN)c1 | C=Cc1c[c]ccc1 + NCN[S](=O)=O | 349.4 |
| chloro | C=Cc1cccc(S(=O)(=O)NCCl)c1 | C=Cc1c[c]ccc1 + O=[S](=O)NCCl | 359.7 |
| mercapto | C=Cc1cccc(S(=O)(=O)NCS)c1 | C=Cc1c[c]ccc1 + O=[S](=O)NCS | 357.8 |
| methylthio | C=Cc1cccc(S(=O)(=O)NCSC)c1 | C=Cc1c[c]ccc1 + CSCN[S](=O)=O | 357.9 |
| bromo | C=Cc1cccc(S(=O)(=O)NCBr)c1 | C=Cc1c[c]ccc1 + O=[S](=O)NCBr | 360.5 |
| carboxy | C=Cc1cccc(S(=O)(=O)NCC(=O)O)c1 | C=Cc1c[c]ccc1 + O=C(O)CN[S](=O)=O | 359.3 |
| acetyl | C=Cc1cccc(S(=O)(=O)NCC(C)=O)c1 | C=Cc1c[c]ccc1 + CC(=O)CN[S](=O)=O | 361.1 |
| methoxycarbonyl | C=Cc1cccc(S(=O)(=O)NCC(=O)OC)c1 | C=Cc1c[c]ccc1 + COC(=O)CN[S](=O)=O | 360.0 |